Conformers, computed (isolated molecules, atoms numbered as in the SMILES, hydrogens last, machine-learned potential, ±0.004 eV)

FC(F)(F)[C@H]1CSCc2ncncc21:

conformer: shape; relative energy (eV)
1: F1-C2-C5-C6 -68°; 0.000
2: F1-C2-C5-C6 179°; 0.065

O=C(OCO)[C@H]1CCCO[C@H]2C[C@@H](S)C[C@]21B(O)O:

conformer: shape | relative energy (eV)
1: O1-C2-O3-C4 1°; C2-O3-C4-O5 -68°; O3-C4-O5-H22 75°; O1-C2-C6-C7 123°; C12-C13-S14-H34 -66°; hydrogen bond O5-H···O1 2.23 Å; hydrogen bond O19-H···O1 1.97 Å | 0.000
2: O1-C2-O3-C4 1°; C2-O3-C4-O5 -68°; O3-C4-O5-H22 75°; O1-C2-C6-C7 124°; C12-C13-S14-H34 61°; hydrogen bond O5-H···O1 2.21 Å; hydrogen bond O19-H···O1 1.94 Å | 0.006
3: O1-C2-O3-C4 1°; C2-O3-C4-O5 -68°; O3-C4-O5-H22 74°; O1-C2-C6-C7 -148°; C12-C13-S14-H34 -71°; hydrogen bond O5-H···O1 2.20 Å | 0.059
4: O1-C2-O3-C4 -6°; C2-O3-C4-O5 70°; O3-C4-O5-H22 -73°; O1-C2-C6-C7 -12°; C12-C13-S14-H34 -77°; hydrogen bond O5-H···O1 2.21 Å | 0.059

C=C/C=C(/Oc1ccccc1)C(=O)C1CCC1:

1: C1-C2-C3-C4 -179°; C3-C4-O5-C6 129°; C4-O5-C6-C7 -24°; C3-C4-C12-O13 -29°; C4-C12-C14-C15 -145° | 0.000
2: C1-C2-C3-C4 179°; C3-C4-O5-C6 -120°; C4-O5-C6-C7 -163°; C3-C4-C12-O13 25°; C4-C12-C14-C15 60° | 0.021
3: C1-C2-C3-C4 -180°; C3-C4-O5-C6 -123°; C4-O5-C6-C7 -155°; C3-C4-C12-O13 30°; C4-C12-C14-C15 -110° | 0.057
4: C1-C2-C3-C4 180°; C3-C4-O5-C6 -36°; C4-O5-C6-C7 133°; C3-C4-C12-O13 -9°; C4-C12-C14-C15 -171° | 0.061

C=C/C=C(\Oc1ccccc1)C(=O)C1CCC1:

1: C1-C2-C3-C4 -180°; C3-C4-O5-C6 -120°; C4-O5-C6-C7 -157°; C3-C4-C12-O13 17°; C4-C12-C14-C15 153° | 0.000
2: C1-C2-C3-C4 180°; C3-C4-O5-C6 -110°; C4-O5-C6-C7 -163°; C3-C4-C12-O13 9°; C4-C12-C14-C15 64° | 0.015
3: C1-C2-C3-C4 -180°; C3-C4-O5-C6 -116°; C4-O5-C6-C7 28°; C3-C4-C12-O13 17°; C4-C12-C14-C15 159° | 0.050
4: C1-C2-C3-C4 -178°; C3-C4-O5-C6 -125°; C4-O5-C6-C7 29°; C3-C4-C12-O13 -170°; C4-C12-C14-C15 -79° | 0.073

C=C[C@H](C=O)C[C@H](C#N)C=C:

1: C1-C2-C3-C4 -115°; C2-C3-C4-O5 -120°; C2-C3-C6-C7 -61°; C3-C6-C7-C8 -56°; C6-C7-C10-C11 -115° | 0.000
2: C1-C2-C3-C4 -109°; C2-C3-C4-O5 -101°; C2-C3-C6-C7 -156°; C3-C6-C7-C8 65°; C6-C7-C10-C11 121° | 0.011
3: C1-C2-C3-C4 -102°; C2-C3-C4-O5 -124°; C2-C3-C6-C7 -61°; C3-C6-C7-C8 76°; C6-C7-C10-C11 -103° | 0.091
4: C1-C2-C3-C4 118°; C2-C3-C4-O5 -1°; C2-C3-C6-C7 -73°; C3-C6-C7-C8 -63°; C6-C7-C10-C11 119° | 0.093
5: C1-C2-C3-C4 -106°; C2-C3-C4-O5 -119°; C2-C3-C6-C7 -169°; C3-C6-C7-C8 -168°; C6-C7-C10-C11 10° | 0.098

C=C[C@H](C=O)C[C@@H](C#N)C=C:

1: C1-C2-C3-C4 -109°; C2-C3-C4-O5 -115°; C2-C3-C6-C7 -174°; C3-C6-C7-C8 56°; C6-C7-C10-C11 113° | 0.000
2: C1-C2-C3-C4 -108°; C2-C3-C4-O5 -121°; C2-C3-C6-C7 -64°; C3-C6-C7-C8 174°; C6-C7-C10-C11 117° | 0.033
3: C1-C2-C3-C4 -109°; C2-C3-C4-O5 -114°; C2-C3-C6-C7 -174°; C3-C6-C7-C8 55°; C6-C7-C10-C11 2° | 0.034
4: C1-C2-C3-C4 -104°; C2-C3-C4-O5 -123°; C2-C3-C6-C7 -62°; C3-C6-C7-C8 76°; C6-C7-C10-C11 -120° | 0.067
5: C1-C2-C3-C4 -107°; C2-C3-C4-O5 -100°; C2-C3-C6-C7 -156°; C3-C6-C7-C8 179°; C6-C7-C10-C11 116° | 0.086